# Isomers, computed (isolated molecules, 298.15 K)

## C14H15F2NO4S (±1.3 kJ/mol)

isomer	relative enthalpy (kJ/mol)
C#C[C@]1(C(F)(F)/N=C\c2ccc(S(C)(=O)=O)o2)CCCCO1	26.9
C#C[C@]1(C(F)(F)/N=C/c2ccc(S(C)(=O)=O)o2)CCCCO1	0.0

## C4H6ClNO (±0.7 kJ/mol)

isomer	relative enthalpy (kJ/mol)
O/C=C/C=N\CCl	40.1
O/C=C/C=N/CCl	30.9
O/C=C\C=N\CCl	0.0

## C16H21N3O5 (±4 kJ/mol)

isomer	relative enthalpy (kJ/mol)
CC(C)(C)C[C@H]1CN[C@@H]1[C@](C#N)(Oc1c[nH]c(C(=O)O)c1)C(=O)O	83.5
CC(=O)N1CCC(Nc2cc(C(=O)O)c(C(=O)NC3CC3)o2)CC1	0.0

## C14H20O (±1 kJ/mol)

isomer	relative enthalpy (kJ/mol)
CO[C@@H]1CC[C@H](Cc2ccccc2)CC1	0.1
CO[C@@H]1CC[C@@H](Cc2ccccc2)CC1	0.0

## C9H9NO2 (±2 kJ/mol)

isomer	relative enthalpy (kJ/mol)
C=C[C@](O)(C#N)Cc1ccco1	113.0
C[C@](O)(C#N)Oc1ccccc1	8.6
N#C[C@](O)(CO)c1ccccc1	0.0

## C17H33N3O2Si (±1.4 kJ/mol)

isomer	relative enthalpy (kJ/mol)
CCOC1(CC(=O)[C@]23CC[C@@H]([Si](C)(C)C)N[C@@H]2CNCN3)CC1	23.1
CCOC1(CC(=O)[C@]23CC[C@H]([Si](C)(C)C)N[C@@H]2CNCN3)CC1	22.8
CCOC1(CC(=O)[C@]23CC[C@H]([Si](C)(C)C)N[C@H]2CNCN3)CC1	18.4
CCOC1(CC(=O)[C@]23CC[C@@H]([Si](C)(C)C)N[C@H]2CNCN3)CC1	0.0

## C14H19BO2 (±3 kJ/mol)

isomer	relative enthalpy (kJ/mol)
C=C[C@H](Cc1ccccc1)C[C@@H](C=C)B(O)O	11.0
C=C[C@@H](C[C@@H](C=C)B(O)O)c1ccc(C)cc1	0.0

## C7H15N3 (±0.8 kJ/mol)

isomer	relative enthalpy (kJ/mol)
C=C[C@H](N)N/C=C/N(C)C	2.6
C=C[C@H](N)N/C=C\N(C)C	0.0